Tautomers (computed, isolated molecules, 298.15 K, ±2 kJ/mol):

tautomer A: tautomer B; ΔH (A to B) (kJ/mol); ΔG (A to B) (kJ/mol)
- CS(=O)C1CCC=C1S: CS(=O)C1=C(S)CCC1; 4.1; 3.8
- CS(=O)C1CCC=C1S: CS(=O)C1CCCC1=S; 3.0; 3.4
- CC(=O)Oc1cnc(N)nc1: C=C(O)Oc1cnc(N)nc1; 102.5; 104.0
- CC(=O)Oc1cnc(N)nc1: CC(=O)Oc1cnc(=N)[nH]c1; 78.4; 78.1
- CC(=O)Oc1cnc(N)nc1: C=C(O)Oc1cnc(=N)[nH]c1; 180.7; 181.7
- COC(=O)C(C)CC(C)C: COC(O)=C(C)CC(C)C; 114.8; 111.1
- COC(=O)CC(C)CS(C)(=O)=O: COC(O)=CC(C)CS(C)(=O)=O; 107.5; 104.9